Computed positions (Å), a relaxed molecule. Atoms in the order of the SMILES, hydrogens last

**CS(=O)(=O)CSC(=O)CN**

atom x y z
C1 -1.321 -0.927 1.658
S2 -1.169 -2.299 0.561
O3 -0.182 -3.193 1.086
O4 -2.481 -2.777 0.242
C5 -0.532 -1.587 -0.950
S6 1.101 -0.866 -0.799
C7 0.638 0.853 -0.666
O8 -0.504 1.232 -0.625
C9 1.845 1.782 -0.609
N10 1.538 3.182 -0.457
H11 -1.755 -1.337 2.566
H12 -1.976 -0.184 1.214
H13 -0.335 -0.522 1.860
H14 -0.491 -2.423 -1.645
H15 -1.234 -0.832 -1.298
H16 2.419 1.624 -1.524
H17 2.483 1.448 0.211
H18 0.941 3.491 -1.212
H19 1.016 3.336 0.395

Double bonds: S2=O3, S2=O4, C7=O8